## Reaction energies (calculated, gas phase, 298.15 K, machine-learned potential, ±0.05 eV)

| reaction | type | reaction enthalpy (eV) | ΔG (eV) |
| --- | --- | --- | --- |
| COc1ccc(C(N)CO)c(C)c1 → C=C(N)c1ccc(OC)cc1C + water, O | loss of water | 0.128 | -0.377 |
| COc1ccc(C(N)CO)c(C)c1 + chlorine, ClCl → COc1ccc(C(N)(Cl)CO)c(C)c1 + hydrogen chloride, Cl | chlorination of a saturated carbon | -1.425 | -1.369 |
| COc1ccc(C(N)CO)c(C)c1 + methane, C → COc1ccc(C)c(C)c1 + ethanolamine, NCCO | exchange of groups with methane | 0.173 | 0.060 |
| COc1ccc(C(N)CO)c(C)c1 + chlorine, ClCl → COc1cc(C)c(C(N)CO)cc1Cl + hydrogen chloride, Cl | chlorination of the aromatic ring | -1.170 | -1.161 |
| COc1ccc(C(O)(NC(=O)O)c2cccc(O)c2)c(C)n1 + chlorine, ClCl → COc1ccc(C(O)(NC(=O)O)c2cccc(O)c2)c(CCl)n1 + hydrogen chloride, Cl | chlorination of a saturated carbon | -1.177 | -1.126 |
| COc1ccc(C(O)(NC(=O)O)c2cccc(O)c2)c(C)n1 + chlorine, ClCl → COc1ccc(C(O)(NC(=O)O)c2cc(O)cc(Cl)c2)c(C)n1 + hydrogen chloride, Cl | chlorination of the aromatic ring | -1.264 | -1.227 |
| COc1ccc(C(O)(NC(=O)O)c2cccc(O)c2)c(C)n1 + methanol, CO → COC(=O)NC(O)(c1cccc(O)c1)c1ccc(OC)nc1C + water, O | esterification with methanol | -0.195 | -0.141 |
| COc1ccc(C(O)(NC(=O)O)c2cccc(O)c2)c(C)n1 + water, O → COc1ccc(C(N)(O)c2cccc(O)c2)c(C)n1 + O=C(O)O | hydrolysis of the C(=O)-N bond | 0.330 | 0.272 |
| COc1ccc(NC(=O)C23CCC2(C#CB(O)O)CCO3)nn1 + hydrogen, [H][H] → CCC1(C(=O)Nc2ccc(OC)nn2)OCCC1C#CB(O)O | opening of the four-membered ring with hydrogen | -1.501 | -1.147 |
| COc1ccc(NC(=O)C23CCC2(C#CB(O)O)CCO3)nn1 + hydrogen, [H][H] → COc1ccc(NC(=O)C2CCC(C#CB(O)O)CCO2)nn1 | opening of the four-membered ring with hydrogen | -1.050 | -0.694 |
| COc1ccc(NC(=O)C23CCC2(C#CB(O)O)CCO3)nn1 + chlorine, ClCl → COc1nnc(NC(=O)C23CCC2(C#CB(O)O)CCO3)cc1Cl + hydrogen chloride, Cl | chlorination of the aromatic ring | -1.186 | -1.143 |
| COc1ccc(NC(=O)C23CCC2(C#CB(O)O)CCO3)nn1 + methane, C → dihydroxyborylacetylene, C#CB(O)O + COc1ccc(NC(=O)C23CCC2(C)CCO3)nn1 | exchange of groups with methane | 0.247 | 0.145 |
| COc1ccc(NC(=O)c2ccnnc2OC)cc1F + chlorine, ClCl → COc1ccc(NC(=O)c2c(Cl)cnnc2OC)cc1F + hydrogen chloride, Cl | chlorination of the aromatic ring | -0.972 | -0.950 |
| COc1ccc(NC(=O)c2ccnnc2OC)cc1F + chlorine, ClCl → COc1ccc(NC(=O)c2ccnnc2OCCl)cc1F + hydrogen chloride, Cl | chlorination of a saturated carbon | -1.197 | -1.171 |
| COc1ccc(NC(=O)c2ccnnc2OC)cc1F + chlorine, ClCl → COc1nnccc1C(=O)Nc1cc(F)c(OC)c(Cl)c1 + hydrogen chloride, Cl | chlorination of the aromatic ring | -1.137 | -1.132 |
| COc1ccc(NC(=O)c2ccnnc2OC)cc1F + nitric acid, O[N+](=O)[O-] → COc1ccc(NC(=O)c2cc([N+](=O)[O-])nnc2OC)cc1F + water, O | nitration of the aromatic ring with nitric acid | -1.072 | -1.006 |